Vibrations, computed (isolated molecules, harmonic)

N/N=C/C=C\B(O)O, C3H7BN2O2:

Harmonic vibrations (cm^-1): 60, 117, 172, 212, 245, 351, 372, 382, 440, 550, 585, 656, 693, 748, 782, 840, 882, 960, 1009, 1030, 1044, 1155, 1200, 1249, 1277, 1362, 1433, 1453, 1479, 1624, 1661, 1683, 3061, 3136, 3158, 3468, 3480, 3631, 3858
Zero-point energy: 73.6 kcal/mol
Entropy at 298.15 K (vibrations below 60 cm^-1 counted as 60): 375.7 J/(mol K)
Rotational constants (GHz): 3.956, 1.211, 0.928

COC(=O)CC(=O)OCC(F)(F)F, C6H7F3O4:

Harmonic vibrations (cm^-1): 16, 29, 38, 67, 111, 119, 148, 170, 209, 244, 268, 329, 362, 387, 450, 541, 559, 596, 607, 648, 707, 794, 866, 928, 942, 982, 985, 1041, 1103, 1182, 1187, 1205, 1212, 1216, 1239, 1297, 1321, 1335, 1382, 1456, 1465, 1481, 1498, 1500, 1508, 1801, 1825, 3071, 3090, 3094, 3152, 3153, 3155, 3188
Zero-point energy: 87.6 kcal/mol
Entropy at 298.15 K (vibrations below 60 cm^-1 counted as 60): 487.4 J/(mol K)
Rotational constants (GHz): 1.575, 0.346, 0.317

c1cnc2c(c1)CCCCC2, C10H13N:

Harmonic vibrations (cm^-1): 101, 115, 213, 252, 316, 332, 360, 421, 449, 506, 524, 591, 601, 712, 780, 807, 814, 820, 849, 890, 927, 960, 979, 986, 994, 1040, 1083, 1100, 1106, 1122, 1163, 1183, 1222, 1233, 1260, 1273, 1287, 1304, 1321, 1374, 1374, 1380, 1394, 1402, 1474, 1483, 1488, 1489, 1494, 1500, 1502, 1621, 1637, 3013, 3018, 3019, 3026, 3029, 3065, 3073, 3078, 3078, 3112, 3171, 3175, 3208
Zero-point energy: 132.5 kcal/mol
Entropy at 298.15 K (vibrations below 60 cm^-1 counted as 60): 382.4 J/(mol K)
Rotational constants (GHz): 2.156, 0.930, 0.704

CO[C@@H]1OCCN1C(C)=O, C6H11NO3:

Harmonic vibrations (cm^-1): 46, 70, 94, 119, 155, 171, 215, 232, 306, 381, 415, 532, 593, 616, 636, 699, 882, 934, 969, 982, 1001, 1017, 1063, 1088, 1118, 1139, 1147, 1187, 1224, 1229, 1258, 1296, 1338, 1378, 1394, 1400, 1406, 1460, 1479, 1489, 1492, 1499, 1520, 1522, 1533, 1739, 3016, 3048, 3054, 3060, 3064, 3094, 3125, 3129, 3155, 3157, 3177
Zero-point energy: 110.8 kcal/mol
Entropy at 298.15 K (vibrations below 60 cm^-1 counted as 60): 424.3 J/(mol K)
Rotational constants (GHz): 1.920, 1.203, 0.810

C#COc1[nH]c(C)cc1OC=C, C9H9NO2:

Harmonic vibrations (cm^-1): 22, 33, 97, 111, 112, 152, 195, 253, 263, 285, 360, 384, 410, 451, 509, 529, 587, 616, 619, 641, 658, 710, 720, 798, 822, 848, 966, 984, 1000, 1015, 1067, 1072, 1151, 1188, 1219, 1248, 1331, 1368, 1421, 1427, 1432, 1491, 1508, 1520, 1597, 1680, 1697, 2230, 3035, 3094, 3140, 3175, 3221, 3259, 3274, 3475, 3657
Zero-point energy: 100.3 kcal/mol
Entropy at 298.15 K (vibrations below 60 cm^-1 counted as 60): 459.4 J/(mol K)
Rotational constants (GHz): 1.080, 0.843, 0.529

CCc1ccncc1OC(C)=O, C9H11NO2:

Harmonic vibrations (cm^-1): 45, 61, 85, 98, 109, 137, 216, 236, 303, 330, 350, 444, 479, 524, 565, 603, 605, 696, 764, 766, 797, 843, 860, 922, 952, 991, 992, 1029, 1053, 1071, 1095, 1101, 1182, 1219, 1250, 1253, 1276, 1292, 1336, 1359, 1410, 1416, 1446, 1480, 1487, 1500, 1506, 1518, 1529, 1611, 1651, 1821, 3046, 3050, 3067, 3099, 3122, 3141, 3142, 3174, 3177, 3185, 3192
Zero-point energy: 117.3 kcal/mol
Entropy at 298.15 K (vibrations below 60 cm^-1 counted as 60): 451.0 J/(mol K)
Rotational constants (GHz): 1.401, 0.797, 0.576